Enthalpies of isomers, calculated (isolated molecules, 298.15 K, ±0.9 kJ/mol)

C15H20O

isomer                                 relative enthalpy (kJ/mol)
C=C(C)[C@@H]1CC[C@H](c2ccc(OC)cc2)C1   0
C=C(C)[C@@H]1CC[C@@H](c2ccc(OC)cc2)C1  0

C2H7BN2O2

isomer                relative enthalpy (kJ/mol)
N[C@@H]1C[N@@]1B(O)O  0
N[C@@H]1C[N@]1B(O)O   0